Tautomeric equilibria (computed, gas phase, 298.15 K, ±0.02 eV)

tautomer A	tautomer B	ΔH (A to B) (eV)	ΔG (A to B) (eV)	B at equilibrium (%)
CCC1=C(O)OC(C2CC2)C1	CCC1CC(C2CC2)OC1=O	-1.064	-1.032	>99
C#CC1=NC2=CC(C(=O)O)C=CC2=N1	C#Cc1nc2ccc(C(=O)O)cc2[nH]1	-1.646	-1.628	>99
C#Cc1nc2cc(C(=O)O)ccc2[nH]1	C#Cc1nc2ccc(C(=O)O)cc2[nH]1	0.000	0.000	50
C#CC1=Nc2cc(=C(O)O)ccc2=N1	C#Cc1nc2ccc(C(=O)O)cc2[nH]1	-1.799	-1.793	>99
O=NCC1CCSCS1	ON=CC1CCSCS1	-0.660	-0.636	>99
C=CN(C)CC=C(O)O	C=CN(C)CCC(=O)O	-0.878	-0.897	>99
COC(O)=CC(O)=CO	COC(=O)CC(=O)CO	-1.236	-1.225	>99
COC(=O)C=C(O)CO	COC(=O)CC(=O)CO	-0.007	-0.024	72
COC(O)=CC(O)C=O	COC(=O)CC(=O)CO	-1.089	-1.121	>99
COC(=O)CC(O)=CO	COC(=O)CC(=O)CO	-0.241	-0.253	>99
COC(=O)CC(C)OC(O)=Cc1ccco1	COC(=O)CC(C)OC(=O)Cc1ccco1	-0.795	-0.820	>99
COC(O)=CC(C)OC(O)=Cc1ccco1	COC(=O)CC(C)OC(=O)Cc1ccco1	-2.073	-2.095	>99
COC(O)=CC(C)OC(=O)Cc1ccco1	COC(=O)CC(C)OC(=O)Cc1ccco1	-0.934	-0.954	>99
FC(F)(F)C1=CNC(=Cc2ccccc2)C=N1	FC(F)(F)c1cnc(Cc2ccccc2)cn1	-0.588	-0.585	>99
C=C(O)OCC(OC(F)(F)F)=C(O)O	CC(=O)OCC(OC(F)(F)F)C(=O)O	-2.087	-2.085	>99
CC(=O)OCC(OC(F)(F)F)=C(O)O	CC(=O)OCC(OC(F)(F)F)C(=O)O	-0.739	-0.772	>99
C=C(O)OCC(OC(F)(F)F)C(=O)O	CC(=O)OCC(OC(F)(F)F)C(=O)O	-1.149	-1.170	>99
CC(C)=C1CC(=S)C=CN1	CC(C)c1cc(S)ccn1	-0.988	-0.954	>99
CC(C)=C1C=C(S)CC=N1	CC(C)c1cc(S)ccn1	-1.051	-1.002	>99
CC(C)C1=CC(=S)CC=N1	CC(C)c1cc(S)ccn1	-1.029	-1.014	>99
CC(C)=C1C=C(S)C=CN1	CC(C)c1cc(S)ccn1	-0.977	-0.921	>99
COC(O)=CC(N)CSC	COC(=O)CC(N)CSC	-0.982	-1.012	>99
O=[N+]([O-])c1ccc(CC(Cl)=[N+]([O-])O)cc1	O=[N+]([O-])c1ccc(CC(Cl)[N+](=O)[O-])cc1	-0.512	-0.513	>99
CC(O)=Nc1nc(S(C)(=O)=O)co1	CC(=O)Nc1nc(S(C)(=O)=O)co1	-0.064	-0.087	97
CC(=O)N=c1[nH]c(S(C)(=O)=O)co1	CC(=O)Nc1nc(S(C)(=O)=O)co1	-0.245	-0.248	>99
C=C(O)N=c1[nH]c(S(C)(=O)=O)co1	CC(=O)Nc1nc(S(C)(=O)=O)co1	-1.264	-1.278	>99
C=C(O)Nc1nc(S(C)(=O)=O)co1	CC(=O)Nc1nc(S(C)(=O)=O)co1	-0.898	-0.897	>99